# Calculated bonds broken and formed (gas phase, 298.15 K, bond dissociation enthalpies in kJ/mol, machine-learned potential, ±2 kJ/mol)

C#Cc1cccc(CCC)c1 + OO → CCO + C#Cc1cccc(CO)c1: ΔH -201.3 kJ/mol
  broken: C-C in C#Cc1cccc(CCC)c1 322.7, O-O in OO 209.5
  formed: C-O in CCO 392.7, C-O in C#Cc1cccc(CO)c1 340.8

N#CCC=O + OO → N#CCO + O=CO: ΔH -288.6 kJ/mol
  broken: C-C in N#CCC=O 307.1, O-O in OO 209.5
  formed: C-O in N#CCO 348.4, C-O in O=CO 456.8